## Conformers (computed, gas phase, atoms numbered as in the SMILES, hydrogens last, from a machine-learned potential, ±0.4 kJ/mol)

### OC/C(=C\OC(F)(F)F)C1CC1

conformer: shape | ΔE (kJ/mol)
- 1: H13-O1-C2-C3 -68°; O1-C2-C3-C4 115°; C3-C4-O5-C6 173°; C4-O5-C6-F7 -59°; C2-C3-C10-C11 -156° | 0.00
- 2: H13-O1-C2-C3 66°; O1-C2-C3-C4 -117°; C3-C4-O5-C6 175°; C4-O5-C6-F7 -60°; C2-C3-C10-C11 155° | 0.04
- 3: H13-O1-C2-C3 67°; O1-C2-C3-C4 -114°; C3-C4-O5-C6 -160°; C4-O5-C6-F7 60°; C2-C3-C10-C11 84° | 0.04
- 4: H13-O1-C2-C3 54°; O1-C2-C3-C4 121°; C3-C4-O5-C6 -165°; C4-O5-C6-F7 -61°; C2-C3-C10-C11 154° | 2.17
- 5: H13-O1-C2-C3 178°; O1-C2-C3-C4 116°; C3-C4-O5-C6 -171°; C4-O5-C6-F7 -62°; C2-C3-C10-C11 152° | 5.94

### Brc1cscc1C1CC1

conformer: shape; ΔE (kJ/mol)
- 1: C5-C6-C7-C8 -23°; 0.00
- 2: C5-C6-C7-C8 143°; 8.20

16
Brc1cscc1C1CC1 conformer 1, 0.00 kJ/mol
Br -1.11 1.88 2.05
C -1.17 1.34 0.26
C -2.14 1.74 -0.61
S -1.89 1.05 -2.15
C -0.48 0.24 -1.63
C -0.19 0.47 -0.31
C 0.95 -0.09 0.44
C 1.62 -1.36 -0.01
C 0.76 -1.37 1.22
H -2.98 2.38 -0.41
H 0.09 -0.36 -2.33
H 1.58 0.65 0.91
H 2.69 -1.42 0.12
H 1.24 -1.85 -0.89
H 1.24 -1.44 2.19
H -0.20 -1.85 1.15

16
Brc1cscc1C1CC1 conformer 2, 8.20 kJ/mol
Br 2.44 -0.33 0.92
C 0.69 -1.03 0.92
C 0.41 -2.15 1.64
S -1.23 -2.59 1.49
C -1.54 -1.26 0.46
C -0.44 -0.48 0.22
C -0.53 0.71 -0.65
C 0.23 1.99 -0.40
C 0.57 1.14 -1.59
H 1.09 -2.73 2.24
H -2.53 -1.10 0.07
H -1.53 0.85 -1.04
H -0.31 2.91 -0.56
H 0.93 2.00 0.42
H 1.50 0.59 -1.56
H 0.27 1.48 -2.57

### CNCc1ccc(C(=O)c2ccccc2C(F)(F)F)cc1

conformer: shape | ΔE (kJ/mol)
- 1: C1-N2-C3-C4 74°; N2-C3-C4-C5 33°; C6-C7-C8-O9 -170°; C7-C8-C10-C11 64°; C14-C15-C16-F17 -22° | 0.00
- 2: C1-N2-C3-C4 -73°; N2-C3-C4-C5 -37°; C6-C7-C8-O9 -165°; C7-C8-C10-C11 -114°; C14-C15-C16-F17 -154° | 0.03
- 3: C1-N2-C3-C4 -74°; N2-C3-C4-C5 -39°; C6-C7-C8-O9 -170°; C7-C8-C10-C11 64°; C14-C15-C16-F17 -141° | 0.21
- 4: C1-N2-C3-C4 73°; N2-C3-C4-C5 -142°; C6-C7-C8-O9 -165°; C7-C8-C10-C11 -112°; C14-C15-C16-F17 -154° | 0.29
- 5: C1-N2-C3-C4 -73°; N2-C3-C4-C5 -38°; C6-C7-C8-O9 -8°; C7-C8-C10-C11 -65°; C14-C15-C16-F17 142° | 0.54